Bonds broken and formed, calculated (isolated molecules, 298.15 K, bond dissociation enthalpies in kJ/mol, ±2 kJ/mol):

CC#CN1CCCO1 + CCl -> CN1CCCO1 + CC#CCl: ΔH 11 kJ/mol
  broken: N-C in CC#CN1CCCO1 393, C-Cl in CCl 350
  formed: N-C in CN1CCCO1 273, C-Cl in CC#CCl 459

CCN1CCCO1 + CCl -> C + ClCCN1CCCO1: ΔH -17 kJ/mol
  broken: H-C in CCN1CCCO1 428, C-Cl in CCl 350
  formed: H-C in C 438, C-Cl in ClCCN1CCCO1 357

CN1CCCO1 + OO -> ON1CCCO1 + CO: ΔH -130 kJ/mol
  broken: N-C in CN1CCCO1 273, O-O in OO 210
  formed: N-O in ON1CCCO1 229, C-O in CO 384